# Computed isomers (isolated molecules, 298.15 K)

## C14H21N3O2S2 (±0.3 kcal/mol)

{"isomer": "Nc1nc(S(=O)(=O)N[C@@H]2[C@@H]3CCC[C@H]3C[C@H]3CC[C@@H]32)cs1", "relative_enthalpy_kcal_per_mol": 5.8}
{"isomer": "Nc1nc(S(=O)(=O)N[C@@H]2[C@@H]3CC[C@@H]3C[C@@H]3CCC[C@H]32)cs1", "relative_enthalpy_kcal_per_mol": 0.0}
{"isomer": "Nc1nc(S(=O)(=O)N[C@H]2[C@@H]3CCC[C@@H]3C[C@@H]3CC[C@@H]32)cs1", "relative_enthalpy_kcal_per_mol": 0.1}
{"isomer": "Nc1nc(S(=O)(=O)N[C@@H]2[C@@H]3CCC[C@@H]3C[C@H]3CC[C@H]32)cs1", "relative_enthalpy_kcal_per_mol": 1.5}

## C5H9NO3S (±0.2 kcal/mol)

{"isomer": "CC(=O)C/C(=N\\O)[S@@](C)=O", "relative_enthalpy_kcal_per_mol": 1.1}
{"isomer": "CC(=O)C/C(=N/O)[S@@](C)=O", "relative_enthalpy_kcal_per_mol": 0.0}

## C13H13ClO (±0.2 kcal/mol)

{"isomer": "C=C/C=C(\\C(=O)CCl)c1ccc(C)cc1", "relative_enthalpy_kcal_per_mol": 1.2}
{"isomer": "C=C/C=C(/C(=O)CCl)c1ccc(C)cc1", "relative_enthalpy_kcal_per_mol": 0.0}

## C7H13NO4 (±0.2 kcal/mol)

{"isomer": "COC(=O)C/N=C(/CCO)OC", "relative_enthalpy_kcal_per_mol": 1.2}
{"isomer": "COC(=O)C/N=C(\\CCO)OC", "relative_enthalpy_kcal_per_mol": 0.0}

## C11H18 (±0.2 kcal/mol)

{"isomer": "C#C[C@@H]1CCC[C@@H]1C(C)(C)C", "relative_enthalpy_kcal_per_mol": 2.1}
{"isomer": "C#C[C@@H]1CCC[C@H]1C(C)(C)C", "relative_enthalpy_kcal_per_mol": 0.0}

## C12H18O (±0.2 kcal/mol)

{"isomer": "C1=C[C@@H]([C@H]2CO2)[C@H](C2CCC2)CC1", "relative_enthalpy_kcal_per_mol": 0.1}
{"isomer": "C1=C[C@@H]([C@@H]2CO2)[C@@H](C2CCC2)CC1", "relative_enthalpy_kcal_per_mol": 0.0}
{"isomer": "C1=C[C@@H]([C@H]2CO2)[C@@H](C2CCC2)CC1", "relative_enthalpy_kcal_per_mol": 0.9}
{"isomer": "C1=C[C@@H]([C@@H]2CO2)[C@H](C2CCC2)CC1", "relative_enthalpy_kcal_per_mol": 0.1}

## C11H19NOS (±0.2 kcal/mol)

{"isomer": "CC(=O)N[C@@H]1CCSC[C@@H]2CCC[C@@H]21", "relative_enthalpy_kcal_per_mol": 0.9}
{"isomer": "CC(=O)N[C@@H]1CCSC[C@H]2CCC[C@@H]21", "relative_enthalpy_kcal_per_mol": 0.2}
{"isomer": "CC(=O)N[C@@H]1CCSC[C@@H]2CCC[C@H]21", "relative_enthalpy_kcal_per_mol": 0.0}
{"isomer": "CC(=O)N[C@@H]1CCSC[C@H]2CCC[C@H]21", "relative_enthalpy_kcal_per_mol": 0.4}

## C8H13ClO2 (±0.5 kcal/mol)

{"isomer": "COC(=O)C[C@@H](Cl)C1CCC1", "relative_enthalpy_kcal_per_mol": 12.1}
{"isomer": "CC(=O)OCC[C@@H](Cl)C1CC1", "relative_enthalpy_kcal_per_mol": 10.9}
{"isomer": "C=C(C)CC[C@@H](Cl)OC(C)=O", "relative_enthalpy_kcal_per_mol": 2.4}
{"isomer": "CC(=O)C[C@@H](Cl)CC[C@H]1CO1", "relative_enthalpy_kcal_per_mol": 26.9}
{"isomer": "COC[C@@H]1CC[C@@H](CCl)C1=O", "relative_enthalpy_kcal_per_mol": 12.3}
{"isomer": "O=C(O)CC[C@@H](Cl)C1CCC1", "relative_enthalpy_kcal_per_mol": 0.0}
{"isomer": "C=CCCC[C@@H](Cl)OC(C)=O", "relative_enthalpy_kcal_per_mol": 6.0}
{"isomer": "C=CC[C@@H](Cl)CCC(=O)OC", "relative_enthalpy_kcal_per_mol": 8.2}